Heats of reaction, computed (isolated molecules, 298.15 K, ±3 kJ/mol)

reaction                                                                                                                 type                                             ΔH (kJ/mol)
COC(=O)COC(=O)c1cccc(OC(C)=O)c1 + nitric acid (O[N+](=O)[O-]) → COC(=O)COC(=O)c1cc(OC(C)=O)ccc1[N+](=O)[O-] + water (O)  nitration of the aromatic ring with nitric acid  -98
COC(=O)COC(=O)c1cccc(OC(C)=O)c1 + chlorine (ClCl) → COC(=O)COC(=O)c1cccc(OC(=O)CCl)c1 + hydrogen chloride (Cl)           chlorination of a saturated carbon               -94
NC=C=CCC(N)=O + 1,3-butadiene (C=CC=C) → NC(=O)CC=C1CC=CCC1N                                                             Diels-Alder reaction with 1,3-butadiene          -218
NC=C=CCC(N)=O + hydrogen chloride (Cl) → NCC(Cl)=CCC(N)=O                                                                addition of hydrogen chloride to the C=C bond    -111
CC(=O)OC1COC(C(F)(F)F)C1 + methane (C) → CC(=O)OC1COC(C)C1 + fluoroform (FC(F)F)                                         exchange of groups with methane                  24
CC(=O)OC1COC(C(F)(F)F)C1 + chlorine (ClCl) → CC(=O)OC1(Cl)COC(C(F)(F)F)C1 + hydrogen chloride (Cl)                       chlorination of a saturated carbon               -115
C#Cc1cccc(-c2ccccc2)n1 + nitric acid (O[N+](=O)[O-]) → C#Cc1cccc(-c2ccc([N+](=O)[O-])cc2)n1 + water (O)                  nitration of the aromatic ring with nitric acid  -128
C#Cc1cccc(-c2ccccc2)n1 + chlorine (ClCl) → C#Cc1cccc(-c2ccc(Cl)cc2)n1 + hydrogen chloride (Cl)                           chlorination of the aromatic ring                -124
Cc1ccc(C=CF)cc1 + nitric acid (O[N+](=O)[O-]) → Cc1ccc(C=CF)c([N+](=O)[O-])c1 + water (O)                                nitration of the aromatic ring with nitric acid  -110
Cc1ccc(C=CF)cc1 + chlorine (ClCl) → FC=Cc1ccc(CCl)cc1 + hydrogen chloride (Cl)                                           chlorination of a saturated carbon               -114
CCc1nccc(C(C)=O)n1 + nitric acid (O[N+](=O)[O-]) → CCc1ncc([N+](=O)[O-])c(C(C)=O)n1 + water (O)                          nitration of the aromatic ring with nitric acid  -86
CCc1nccc(C(C)=O)n1 + chlorine (ClCl) → CCc1nc(Cl)cc(C(C)=O)n1 + hydrogen chloride (Cl)                                   chlorination of the aromatic ring                -128